## Calculated tautomeric equilibria (isolated molecules, 298.15 K, machine-learned potential, ±0.6 kcal/mol)

| tautomer A | tautomer B | ΔH (A to B) (kcal/mol) | ΔG (A to B) (kcal/mol) |
| --- | --- | --- | --- |
| NC1(C=Nc2nnc[nH]2)CCCCC1 | NC1(C=Nc2nc[nH]n2)CCCCC1 | -4.2 | -4.2 |
| NC1(C=Nc2nnc[nH]2)CCCCC1 | NC1(C=Nc2ncn[nH]2)CCCCC1 | -6.5 | -6.4 |
| NC(=O)c1ccccc1C(N)=O | N=C(O)c1ccccc1C(N)=O | 12.1 | 12.6 |
| NC(=O)c1ccccc1C(N)=O | N=C(O)c1ccccc1C(=N)O | 25.6 | 26.5 |
| O=C1CC(Br)CCN1c1ccccc1 | OC1=CC(Br)CCN1c1ccccc1 | 18.5 | 18.1 |